**Vibrations of Cc1ccc(S(=O)(=O)Nc2cccs2)cc1NC(=O)c1nn[nH]n1, C13H12N6O3S2 (computed, isolated molecules, harmonic)**

Frequencies (harmonic, cm-1): 14, 19, 34, 40, 53, 64, 77, 87, 108, 125, 165, 199, 212, 215, 252, 260, 269, 296, 306, 329, 334, 392, 396, 456, 462, 493, 502, 510, 535, 565, 580, 608, 617, 620, 631, 633, 682, 686, 695, 726, 741, 750, 781, 791, 809, 834, 839, 865, 875, 897, 919, 927, 942, 974, 1018, 1035, 1057, 1060, 1061, 1100, 1110, 1129, 1150, 1170, 1186, 1203, 1218, 1222, 1268, 1275, 1288, 1304, 1335, 1349, 1368, 1407, 1418, 1444, 1452, 1466, 1483, 1495, 1500, 1518, 1542, 1591, 1591, 1632, 1656, 1777, 3025, 3084, 3137, 3184, 3215, 3225, 3240, 3253, 3256, 3578, 3592, 3651
Zero-point energy: 679.0 kJ/mol
Entropy at 298.15 K (vibrations below 60 cm^-1 counted as 60): 637.8 J/(mol K)
Rotational constants (GHz): 0.338, 0.142, 0.119